**Reaction thermochemistry, calculated (gas phase, 298.15 K, ±4 kJ/mol)**

reaction	type	ΔH (kJ/mol)	Gibbs energy of reaction (kJ/mol)
N#CC(N)NC(=O)c1ccccc1 + ClCl → N#CC(N)NC(=O)c1ccc(Cl)cc1 + Cl	chlorination of the aromatic ring	-121	-119
N#CC(N)NC(=O)c1ccccc1 + C → CC#N + NCNC(=O)c1ccccc1	exchange of groups with methane	-6	-12
COc1ccc2cccc(C(C)=O)c2c1 + ClCl → COc1cc2c(C(C)=O)cccc2cc1Cl + Cl	chlorination of the aromatic ring	-115	-113
COc1ccc2cccc(C(C)=O)c2c1 + O[N+](=O)[O-] → COc1ccc2ccc([N+](=O)[O-])c(C(C)=O)c2c1 + O	nitration of the aromatic ring with nitric acid	-113	-107
COc1cc2ccc(CO)cc2o1 + ClCl → COc1cc2ccc(C(O)Cl)cc2o1 + Cl	chlorination of a saturated carbon	-139	-135
COc1cc2ccc(CO)cc2o1 + O[N+](=O)[O-] → COc1cc2cc([N+](=O)[O-])c(CO)cc2o1 + O	nitration of the aromatic ring with nitric acid	-127	-118
CC(=O)NCOCc1ccncc1 + O[N+](=O)[O-] → CC(=O)NCOCc1ccnc([N+](=O)[O-])c1 + O	nitration of the aromatic ring with nitric acid	-119	-113
CC(=O)NCOCc1ccncc1 + ClCl → CC(=O)NCOC(Cl)c1ccncc1 + Cl	chlorination of a saturated carbon	-120	-119
CN(C)CC(=O)OCc1cccs1 + ClCl → CN(CCl)CC(=O)OCc1cccs1 + Cl	chlorination of a saturated carbon	-139	-138
CN(C)CC(=O)OCc1cccs1 + ClCl → CN(C)CC(=O)OCc1cc(Cl)cs1 + Cl	chlorination of the aromatic ring	-113	-110
CC(=O)NCNS(=O)(=O)c1cccc(C(C)C)c1 + ClCl → CC(=O)NCNS(=O)(=O)c1cccc(C(C)(C)Cl)c1 + Cl	chlorination of a saturated carbon	-115	-112
CC(=O)NCNS(=O)(=O)c1cccc(C(C)C)c1 + C → CC(=O)NCNS(=O)(=O)c1cccc(C)c1 + CCC	exchange of groups with methane	24	10
COC(=O)C(C)F + ClCl → COC(=O)C(C)(F)Cl + Cl	chlorination of a saturated carbon	-122	-119
COC(=O)C(C)F + C → CCF + COC(C)=O	exchange of groups with methane	4	-7
COC(=O)c1ccccc1CCc1ccccc1 + C → COC=O + Cc1ccccc1CCc1ccccc1	exchange of groups with methane	34	23
COC(=O)c1ccccc1CCc1ccccc1 + O → CO + O=C(O)c1ccccc1CCc1ccccc1	hydrolysis of the C(=O)-O bond	20	15